Conformers of O[C@@H](c1ccncc1)c1ccccc1CC[C@@]1(Br)CCCNC1, computed (gas phase, atoms numbered as in the SMILES, hydrogens last, from a machine-learned potential, ±0.4 kJ/mol)

| conformer | shape | ΔE (kJ/mol) |
| --- | --- | --- |
| 1 | H24-O1-C2-C3 -132°; O1-C2-C3-C4 179°; O1-C2-C9-C10 103°; C13-C14-C15-C16 -116°; C14-C15-C16-C17 62°; C16 on C17 axial; Br18 on C17 equatorial; hydrogen bond O1-H···N22 1.83 Å | 0.0 |
| 2 | H24-O1-C2-C3 -177°; O1-C2-C3-C4 -21°; O1-C2-C9-C10 117°; C13-C14-C15-C16 68°; C14-C15-C16-C17 178°; C16 on C17 equatorial; Br18 on C17 axial | 13.5 |
| 3 | H24-O1-C2-C3 49°; O1-C2-C3-C4 71°; O1-C2-C9-C10 -8°; C13-C14-C15-C16 15°; C14-C15-C16-C17 175°; C16 on C17 equatorial; Br18 on C17 axial | 19.3 |
| 4 | H24-O1-C2-C3 78°; O1-C2-C3-C4 168°; O1-C2-C9-C10 122°; C13-C14-C15-C16 -81°; C14-C15-C16-C17 -170°; C16 on C17 equatorial; Br18 on C17 axial | 22.1 |
| 5 | H24-O1-C2-C3 175°; O1-C2-C3-C4 -56°; O1-C2-C9-C10 -24°; C13-C14-C15-C16 61°; C14-C15-C16-C17 79°; C16 on C17 equatorial; Br18 on C17 axial | 31.5 |